Calculated enthalpies of homolysis (isolated molecules, 298.15 K, some bonds left out, from a machine-learned potential, ±0.6 kcal/mol)

CC(=O)C1C(=O)NC(=O)C1C1CCC1:

| bond | radicals formed | enthalpy of homolysis (kcal/mol) |
| --- | --- | --- |
| N-H | CC(=O)C1C(=O)[N]C(=O)C1C1CCC1 + [H] (hydrogen atom) | 121.2 |
| C-H | CC(=O)C1C(=O)NC(=O)C1C1C[CH]C1 + [H] (hydrogen atom) | 100.3 |
| C-H | CC(=O)C1C(=O)NC(=O)C1C1[CH]CC1 + [H] (hydrogen atom) | 99.9 |
| C-H | CC(=O)C1C(=O)NC(=O)C1[C]1CCC1 + [H] (hydrogen atom) | 98.6 |
| C-H | [CH2]C(=O)C1C(=O)NC(=O)C1C1CCC1 + [H] (hydrogen atom) | 96.6 |
| C-H | CC(=O)C1[C](C2CCC2)C(=O)NC1=O + [H] (hydrogen atom) | 91.4 |
| C-H | CC(=O)[C]1C(=O)NC(=O)C1C1CCC1 + [H] (hydrogen atom) | 89.5 |
| C-C | [CH3] (methyl radical) + O=[C]C1C(=O)NC(=O)C1C1CCC1 | 88.5 |
| C-C | CC(=O)C1[CH]C(=O)NC1=O + [CH]1CCC1 | 87.9 |
| C-C | C[C]=O (acetyl radical) + O=C1[CH]C(C2CCC2)C(=O)N1 | 78.4 |

CC(=O)C1C(=O)NC(=O)C1S:

| bond | radicals formed | enthalpy of homolysis (kcal/mol) |
| --- | --- | --- |
| C-H | [CH2]C(=O)C1C(=O)NC(=O)C1S + [H] (hydrogen atom) | 96.4 |
| C-H | CC(=O)[C]1C(=O)NC(=O)C1S + [H] (hydrogen atom) | 89.7 |
| C-C | [CH3] (methyl radical) + O=[C]C1C(=O)NC(=O)C1S | 89.1 |
| S-H | CC(=O)C1C(=O)NC(=O)C1[S] + [H] (hydrogen atom) | 88.4 |
| C-H | CC(=O)C1[C](S)C(=O)NC1=O + [H] (hydrogen atom) | 84.4 |
| C-C | C[C]=O (acetyl radical) + O=C1[CH]C(S)C(=O)N1 | 78.3 |
| C-S | CC(=O)C1[CH]C(=O)NC1=O + [SH] (sulfanyl radical) | 69.1 |

CC(=O)C1C(=O)NC(=O)C1c1ccc(Cl)cc1:

| bond | radicals formed | enthalpy of homolysis (kcal/mol) |
| --- | --- | --- |
| N-H | CC(=O)C1C(=O)[N]C(=O)C1c1ccc(Cl)cc1 + [H] (hydrogen atom) | 122.2 |
| C-H | CC(=O)C1C(=O)NC(=O)C1c1c[c]c(Cl)cc1 + [H] (hydrogen atom) | 114.6 |
| C-H | CC(=O)C1C(=O)NC(=O)C1c1[c]cc(Cl)cc1 + [H] (hydrogen atom) | 112.5 |
| C-C | CC(=O)C1[CH]C(=O)NC1=O + Clc1cc[c]cc1 | 99.1 |
| C-Cl | CC(=O)C1C(=O)NC(=O)C1c1cc[c]cc1 + [Cl] (chlorine atom) | 97.0 |
| C-H | [CH2]C(=O)C1C(=O)NC(=O)C1c1ccc(Cl)cc1 + [H] (hydrogen atom) | 96.3 |
| C-H | CC(=O)[C]1C(=O)NC(=O)C1c1ccc(Cl)cc1 + [H] (hydrogen atom) | 90.7 |
| C-C | [CH3] (methyl radical) + O=[C]C1C(=O)NC(=O)C1c1ccc(Cl)cc1 | 89.1 |
| C-H | CC(=O)C1[C](c2ccc(Cl)cc2)C(=O)NC1=O + [H] (hydrogen atom) | 82.5 |
| C-C | C[C]=O (acetyl radical) + O=C1[CH]C(c2ccc(Cl)cc2)C(=O)N1 | 78.7 |

CC(=O)C1C(=O)NC(=O)C1c1ccccc1:

| bond | radicals formed | enthalpy of homolysis (kcal/mol) |
| --- | --- | --- |
| N-H | CC(=O)C1C(=O)[N]C(=O)C1c1ccccc1 + [H] (hydrogen atom) | 122.1 |
| C-H | CC(=O)C1C(=O)NC(=O)C1c1cc[c]cc1 + [H] (hydrogen atom) | 113.1 |
| C-H | CC(=O)C1C(=O)NC(=O)C1c1c[c]ccc1 + [H] (hydrogen atom) | 112.8 |
| C-H | CC(=O)C1C(=O)NC(=O)C1c1[c]cccc1 + [H] (hydrogen atom) | 112.2 |
| C-C | CC(=O)C1[CH]C(=O)NC1=O + [c]1ccccc1 (phenyl radical) | 98.7 |
| C-H | [CH2]C(=O)C1C(=O)NC(=O)C1c1ccccc1 + [H] (hydrogen atom) | 96.4 |
| C-H | CC(=O)[C]1C(=O)NC(=O)C1c1ccccc1 + [H] (hydrogen atom) | 90.6 |
| C-C | [CH3] (methyl radical) + O=[C]C1C(=O)NC(=O)C1c1ccccc1 | 88.9 |
| C-H | CC(=O)C1[C](c2ccccc2)C(=O)NC1=O + [H] (hydrogen atom) | 82.8 |
| C-C | C[C]=O (acetyl radical) + O=C1[CH]C(c2ccccc2)C(=O)N1 | 78.6 |

CC(=O)C1CC(=O)NC1=O:

| bond | radicals formed | enthalpy of homolysis (kcal/mol) |
| --- | --- | --- |
| N-H | CC(=O)C1CC(=O)[N]C1=O + [H] (hydrogen atom) | 123.0 |
| C-H | CC(=O)C1[CH]C(=O)NC1=O + [H] (hydrogen atom) | 96.9 |
| C-H | [CH2]C(=O)C1CC(=O)NC1=O + [H] (hydrogen atom) | 96.4 |
| C-H | CC(=O)[C]1CC(=O)NC1=O + [H] (hydrogen atom) | 89.6 |
| C-C | [CH3] (methyl radical) + O=[C]C1CC(=O)NC1=O | 88.8 |
| C-C | C[C]=O (acetyl radical) + O=C1[CH]CC(=O)N1 | 77.9 |

CC(=O)CC1C(=O)NC(=O)C1OC(F)(F)F:

| bond | radicals formed | enthalpy of homolysis (kcal/mol) |
| --- | --- | --- |
| C-F | CC(=O)CC1C(=O)NC(=O)C1O[C](F)F + [F] (fluorine atom) | 127.8 |
| N-H | CC(=O)CC1C(=O)[N]C(=O)C1OC(F)(F)F + [H] (hydrogen atom) | 122.9 |
| C-O | CC(=O)CC1C(=O)NC(=O)C1[O] + F[C](F)F | 103.4 |
| C-H | [CH2]C(=O)CC1C(=O)NC(=O)C1OC(F)(F)F + [H] (hydrogen atom) | 96.6 |
| C-H | CC(=O)[CH]C1C(=O)NC(=O)C1OC(F)(F)F + [H] (hydrogen atom) | 94.9 |
| C-H | CC(=O)CC1[C](OC(F)(F)F)C(=O)NC1=O + [H] (hydrogen atom) | 94.9 |
| C-H | CC(=O)C[C]1C(=O)NC(=O)C1OC(F)(F)F + [H] (hydrogen atom) | 94.3 |
| C-O | CC(=O)CC1[CH]C(=O)NC1=O + [O]C(F)(F)F | 90.3 |
| C-C | [CH3] (methyl radical) + O=[C]CC1C(=O)NC(=O)C1OC(F)(F)F | 87.7 |
| C-C | C[C]=O (acetyl radical) + [CH2]C1C(=O)NC(=O)C1OC(F)(F)F | 87.2 |
| C-C | [CH2]C(C)=O + O=C1[CH]C(OC(F)(F)F)C(=O)N1 | 84.7 |

CC(=O)CC1C(=O)NC(=O)C1c1cccs1:

| bond | radicals formed | enthalpy of homolysis (kcal/mol) |
| --- | --- | --- |
| N-H | CC(=O)CC1C(=O)[N]C(=O)C1c1cccs1 + [H] (hydrogen atom) | 121.2 |
| C-H | CC(=O)CC1C(=O)NC(=O)C1c1cc[c]s1 + [H] (hydrogen atom) | 117.9 |
| C-H | CC(=O)CC1C(=O)NC(=O)C1c1[c]ccs1 + [H] (hydrogen atom) | 115.8 |
| C-H | CC(=O)CC1C(=O)NC(=O)C1c1c[c]cs1 + [H] (hydrogen atom) | 115.6 |
| C-C | CC(=O)CC1[CH]C(=O)NC1=O + [c]1cccs1 | 102.5 |
| C-H | [CH2]C(=O)CC1C(=O)NC(=O)C1c1cccs1 + [H] (hydrogen atom) | 96.6 |
| C-H | CC(=O)[CH]C1C(=O)NC(=O)C1c1cccs1 + [H] (hydrogen atom) | 94.2 |
| C-H | CC(=O)C[C]1C(=O)NC(=O)C1c1cccs1 + [H] (hydrogen atom) | 91.6 |
| C-C | [CH3] (methyl radical) + O=[C]CC1C(=O)NC(=O)C1c1cccs1 | 86.8 |
| C-C | C[C]=O (acetyl radical) + [CH2]C1C(=O)NC(=O)C1c1cccs1 | 86.2 |
| C-C | [CH2]C(C)=O + O=C1[CH]C(c2cccs2)C(=O)N1 | 81.6 |
| C-H | CC(=O)CC1[C](c2cccs2)C(=O)NC1=O + [H] (hydrogen atom) | 77.9 |

CC(=O)CC1CC(=O)NC1=O:

| bond | radicals formed | enthalpy of homolysis (kcal/mol) |
| --- | --- | --- |
| N-H | CC(=O)CC1CC(=O)[N]C1=O + [H] (hydrogen atom) | 121.9 |
| C-H | [CH2]C(=O)CC1CC(=O)NC1=O + [H] (hydrogen atom) | 96.5 |
| C-H | CC(=O)CC1[CH]C(=O)NC1=O + [H] (hydrogen atom) | 95.7 |
| C-H | CC(=O)[CH]C1CC(=O)NC1=O + [H] (hydrogen atom) | 94.4 |
| C-H | CC(=O)C[C]1CC(=O)NC1=O + [H] (hydrogen atom) | 91.8 |
| C-C | [CH3] (methyl radical) + O=[C]CC1CC(=O)NC1=O | 86.5 |
| C-C | C[C]=O (acetyl radical) + [CH2]C1CC(=O)NC1=O | 85.6 |
| C-C | [CH2]C(C)=O + O=C1[CH]CC(=O)N1 | 80.2 |